Conformers of CS[C@@H]1CC[C@H]([Si](C)(C)C)O[C@@H]1[C@H](c1cccnc1)C(F)(F)F (computed, isolated molecules, atoms numbered as in the SMILES, hydrogens last, from a machine-learned potential, ±0.4 kJ/mol)

conformer: shape, energy above the lowest (kJ/mol)
1: C1-S2-C3-C4 -90°; C5-C6-Si7-C8 -62°; O11-C12-C13-C14 -176°; C12-C13-C14-C15 -64°; C12-C13-C20-F21 48°; S2 on C3 axial; Si7 on C6 equatorial; C13 on C12 equatorial, 0.00
2: C1-S2-C3-C4 -89°; C5-C6-Si7-C8 -61°; O11-C12-C13-C14 -174°; C12-C13-C14-C15 117°; C12-C13-C20-F21 -73°; S2 on C3 axial; Si7 on C6 equatorial; C13 on C12 equatorial, 1.90
3: C1-S2-C3-C4 75°; C5-C6-Si7-C8 59°; O11-C12-C13-C14 174°; C12-C13-C14-C15 -63°; C12-C13-C20-F21 166°; S2 on C3 axial; Si7 on C6 equatorial; C13 on C12 equatorial, 10.18
4: C1-S2-C3-C4 77°; C5-C6-Si7-C8 -61°; O11-C12-C13-C14 175°; C12-C13-C14-C15 116°; C12-C13-C20-F21 -76°; S2 on C3 axial; Si7 on C6 equatorial; C13 on C12 equatorial, 10.25